Calculated conformers (isolated molecules, atoms numbered as in the SMILES, hydrogens last, from a machine-learned potential, ±0.4 kJ/mol)

N#C[C@@H]1C[C@@H](C(=O)O)CC[C@@H]1O

conformer: shape, ΔE (kJ/mol)
- 1: C4-C5-C6-O7 6°; C5-C6-O8-H17 -180°; C10-C11-O12-H23 176°; C2 on C3 equatorial; C6 on C5 axial; O12 on C11 axial, 0.00
- 2: C4-C5-C6-O7 112°; C5-C6-O8-H17 179°; C10-C11-O12-H23 -56°; C2 on C3 axial; C6 on C5 equatorial; O12 on C11 equatorial, 3.46
- 3: C4-C5-C6-O7 14°; C5-C6-O8-H17 -179°; C10-C11-O12-H23 50°; C2 on C3 axial; C6 on C5 equatorial; O12 on C11 equatorial, 7.74
- 4: C4-C5-C6-O7 8°; C5-C6-O8-H17 180°; C10-C11-O12-H23 87°; C2 on C3 equatorial; C6 on C5 axial; O12 on C11 axial, 9.41
- 5: C4-C5-C6-O7 -134°; C5-C6-O8-H17 178°; C10-C11-O12-H23 175°; C2 on C3 axial; C6 on C5 equatorial; O12 on C11 equatorial, 14.35

N#C[C@@H]1C[C@H](C(=O)O)CC[C@@H]1O

- 1: C4-C5-C6-O7 -7°; C5-C6-O8-H17 179°; C10-C11-O12-H23 176°; C2 on C3 equatorial; C6 on C5 equatorial; O12 on C11 axial, 0.00
- 2: C4-C5-C6-O7 -116°; C5-C6-O8-H17 -179°; C10-C11-O12-H23 174°; C2 on C3 equatorial; C6 on C5 equatorial; O12 on C11 axial, 0.96
- 3: C4-C5-C6-O7 -119°; C5-C6-O8-H17 -180°; C10-C11-O12-H23 70°; C2 on C3 equatorial; C6 on C5 equatorial; O12 on C11 axial, 8.71
- 4: C4-C5-C6-O7 -11°; C5-C6-O8-H17 179°; C10-C11-O12-H23 80°; C2 on C3 equatorial; C6 on C5 equatorial; O12 on C11 axial, 9.02
- 5: C4-C5-C6-O7 119°; C5-C6-O8-H17 180°; C10-C11-O12-H23 72°; C2 on C3 equatorial; C6 on C5 equatorial; O12 on C11 axial, 11.60

N#C[C@@H]1C[C@H](C(=O)O)CC[C@H]1O

- 1: C4-C5-C6-O7 -16°; C5-C6-O8-H17 178°; C10-C11-O12-H23 -175°; C2 on C3 equatorial; C6 on C5 equatorial; O12 on C11 equatorial, 0.00
- 2: C4-C5-C6-O7 -109°; C5-C6-O8-H17 -178°; C10-C11-O12-H23 -68°; C2 on C3 equatorial; C6 on C5 equatorial; O12 on C11 equatorial, 8.06
- 3: C4-C5-C6-O7 119°; C5-C6-O8-H17 180°; C10-C11-O12-H23 -68°; C2 on C3 equatorial; C6 on C5 equatorial; O12 on C11 equatorial, 11.14
- 4: C4-C5-C6-O7 120°; C5-C6-O8-H17 180°; C10-C11-O12-H23 53°; C2 on C3 equatorial; C6 on C5 equatorial; O12 on C11 equatorial, 13.53
- 5: C4-C5-C6-O7 -18°; C5-C6-O8-H17 -3°; C10-C11-O12-H23 -175°; C2 on C3 equatorial; C6 on C5 equatorial; O12 on C11 equatorial, 23.08

N#C[C@@H]1C[C@@H](S)CC[C@H]1C(F)(F)F

- 1: C4-C5-S6-H18 64°; C8-C9-C10-F11 -177°; C2 on C3 axial; S6 on C5 equatorial; C10 on C9 axial, 0.00
- 2: C4-C5-S6-H18 -64°; C8-C9-C10-F11 63°; C2 on C3 axial; S6 on C5 equatorial; C10 on C9 axial, 1.44
- 3: C4-C5-S6-H18 -179°; C8-C9-C10-F11 65°; C2 on C3 equatorial; S6 on C5 axial; C10 on C9 equatorial, 4.34
- 4: C4-C5-S6-H18 69°; C8-C9-C10-F11 65°; C2 on C3 equatorial; S6 on C5 axial; C10 on C9 equatorial, 5.30
- 5: C4-C5-S6-H18 -65°; C8-C9-C10-F11 58°, 18.73

N#C[C@@H]1CC[C@@H](C2CC2)[C@H](C2CC2)C1

- 1: C5-C6-C7-C8 -76°; C6-C10-C11-C12 160°; C2 on C3 equatorial; C7 on C6 equatorial; C11 on C10 equatorial, 0.00
- 2: C5-C6-C7-C8 51°; C6-C10-C11-C12 161°; C2 on C3 equatorial; C7 on C6 equatorial; C11 on C10 equatorial, 6.02
- 3: C5-C6-C7-C8 -153°; C6-C10-C11-C12 85°; C2 on C3 axial; C7 on C6 axial; C11 on C10 axial, 8.55
- 4: C5-C6-C7-C8 55°; C6-C10-C11-C12 -143°; C2 on C3 equatorial; C7 on C6 equatorial; C11 on C10 equatorial, 13.67

N#C[C@@H]1CC[C@H](C2CC2)[C@@H](C2CC2)C1

- 1: C5-C6-C7-C8 76°; C6-C10-C11-C12 -90°; C2 on C3 axial; C7 on C6 equatorial; C11 on C10 equatorial, 0.00
- 2: C5-C6-C7-C8 -52°; C6-C10-C11-C12 -91°; C2 on C3 axial; C7 on C6 equatorial; C11 on C10 equatorial, 5.57
- 3: C5-C6-C7-C8 153°; C6-C10-C11-C12 -154°; C2 on C3 equatorial; C7 on C6 axial; C11 on C10 axial, 6.79